Computed deprotonation enthalpies (gas phase, 298.15 K, ±0.02 eV):

COCC(O)=CC(C)=O:

ion formed,atom,deprotonation enthalpy (eV)
COCC([O-])=CC(C)=O,O,14.825

NC(=O)COCC1CC1:

ion formed,atom,deprotonation enthalpy (eV)
[NH-]C(=O)COCC1CC1,N,15.576
NC(=O)[CH-]OCC1CC1,C,16.354

CC(=O)CCC(O)=S:

ion formed,atom,deprotonation enthalpy (eV)
CC(=O)CCC([O-])=S,O,14.264